Conformers, computed (isolated molecules, atoms numbered as in the SMILES, hydrogens last, ±0.1 kcal/mol):

**C=C(C)C[C@H](N)B(O)O**

conformer	shape	energy above the lowest (kcal/mol)
1	C1-C2-C4-C5 -114°; C2-C4-C5-N6 55°; C4-C5-N6-H18 -41°; C4-C5-B7-O8 -42°; C5-B7-O8-H20 -176°; hydrogen bond O9-H···N6 2.13 Å	0.00
2	C1-C2-C4-C5 65°; C2-C4-C5-N6 -167°; C4-C5-N6-H18 65°; C4-C5-B7-O8 -32°; C5-B7-O8-H20 -178°; hydrogen bond O9-H···N6 2.14 Å	3.29
3	C1-C2-C4-C5 109°; C2-C4-C5-N6 -58°; C4-C5-N6-H18 37°; C4-C5-B7-O8 -81°; C5-B7-O8-H20 -5°	3.88
4	C1-C2-C4-C5 -103°; C2-C4-C5-N6 -177°; C4-C5-N6-H18 -68°; C4-C5-B7-O8 -112°; C5-B7-O8-H20 0°	4.70
5	C1-C2-C4-C5 110°; C2-C4-C5-N6 78°; C4-C5-N6-H18 -84°; C4-C5-B7-O8 -73°; C5-B7-O8-H20 175°	8.27

**C=C(C)C[C@H](N)C(=O)O**

conformer	shape	energy above the lowest (kcal/mol)
1	C1-C2-C4-C5 112°; C2-C4-C5-N6 -63°; C4-C5-N6-H18 31°; C4-C5-C7-O8 -74°; C5-C7-O9-H20 3°; hydrogen bond O9-H···N6 1.92 Å	0.00
2	C1-C2-C4-C5 -108°; C2-C4-C5-N6 51°; C4-C5-N6-H18 -21°; C4-C5-C7-O8 -46°; C5-C7-O9-H20 -1°; hydrogen bond O9-H···N6 1.88 Å	0.14
3	C1-C2-C4-C5 114°; C2-C4-C5-N6 -61°; C4-C5-N6-H18 -29°; C4-C5-C7-O8 -42°; C5-C7-O9-H20 -2°; hydrogen bond O9-H···N6 1.90 Å	0.97
4	C1-C2-C4-C5 -9°; C2-C4-C5-N6 -69°; C4-C5-N6-H18 34°; C4-C5-C7-O8 -73°; C5-C7-O9-H20 3°; hydrogen bond O9-H···N6 1.91 Å	1.32
5	C1-C2-C4-C5 -104°; C2-C4-C5-N6 60°; C4-C5-N6-H18 -169°; C4-C5-C7-O8 125°; C5-C7-O9-H20 -178°	1.38

**C=C(C)C[C@H](N)F**

conformer	shape	energy above the lowest (kcal/mol)
1	C1-C2-C4-C5 -98°; C2-C4-C5-N6 56°; C4-C5-N6-H16 -54°	0.00
2	C1-C2-C4-C5 127°; C2-C4-C5-N6 -58°; C4-C5-N6-H16 -177°	0.96
3	C1-C2-C4-C5 97°; C2-C4-C5-N6 -177°; C4-C5-N6-H16 180°	1.00
4	C1-C2-C4-C5 -95°; C2-C4-C5-N6 -70°; C4-C5-N6-H16 -59°	1.02
5	C1-C2-C4-C5 -5°; C2-C4-C5-N6 -172°; C4-C5-N6-H16 -58°	1.59

**C=C(C)C[C@H](N)S**

conformer	shape	energy above the lowest (kcal/mol)
1	C1-C2-C4-C5 110°; C2-C4-C5-N6 -63°; C4-C5-N6-H16 176°; C4-C5-S7-H18 66°	0.00
2	C1-C2-C4-C5 105°; C2-C4-C5-N6 -63°; C4-C5-N6-H16 51°; C4-C5-S7-H18 177°	0.59
3	C1-C2-C4-C5 -81°; C2-C4-C5-N6 67°; C4-C5-N6-H16 -61°; C4-C5-S7-H18 68°	0.64
4	C1-C2-C4-C5 16°; C2-C4-C5-N6 -170°; C4-C5-N6-H16 178°; C4-C5-S7-H18 -51°	0.71
5	C1-C2-C4-C5 -15°; C2-C4-C5-N6 -67°; C4-C5-N6-H16 179°; C4-C5-S7-H18 66°	0.94

**C=C(C)C[C@H](N)c1ccco1**

conformer	shape	energy above the lowest (kcal/mol)
1	C1-C2-C4-C5 106°; C2-C4-C5-N6 -66°; C4-C5-N6-H20 171°; C4-C5-C7-C8 104°	0.00
2	C1-C2-C4-C5 -93°; C2-C4-C5-N6 64°; C4-C5-N6-H20 -60°; C4-C5-C7-C8 118°	0.14
3	C1-C2-C4-C5 -98°; C2-C4-C5-N6 59°; C4-C5-N6-H20 67°; C4-C5-C7-C8 130°	0.52
4	C1-C2-C4-C5 -135°; C2-C4-C5-N6 -173°; C4-C5-N6-H20 -66°; C4-C5-C7-C8 12°	0.97
5	C1-C2-C4-C5 106°; C2-C4-C5-N6 -64°; C4-C5-N6-H20 55°; C4-C5-C7-C8 -127°	1.26

**C=C(C)C[C@H](N)c1cccs1**

conformer	shape	energy above the lowest (kcal/mol)
1	C1-C2-C4-C5 106°; C2-C4-C5-N6 -65°; C4-C5-N6-H20 173°; C4-C5-C7-C8 -93°	0.00
2	C1-C2-C4-C5 -16°; C2-C4-C5-N6 -67°; C4-C5-N6-H20 57°; C4-C5-C7-C8 -95°	1.00
3	C1-C2-C4-C5 -113°; C2-C4-C5-N6 179°; C4-C5-N6-H20 60°; C4-C5-C7-C8 -103°	1.04
4	C1-C2-C4-C5 -90°; C2-C4-C5-N6 66°; C4-C5-N6-H20 -178°; C4-C5-C7-C8 108°	1.11
5	C1-C2-C4-C5 -113°; C2-C4-C5-N6 180°; C4-C5-N6-H20 61°; C4-C5-C7-C8 76°	1.70